# Enthalpies of isomers of C13H17ClN6O2, computed (gas phase, 298.15 K, from a machine-learned potential, ±0.9 kcal/mol)

isomer	enthalpy above the lowest of these (kcal/mol)
CNc1c(OC)c[nH]c1NC(=O)[C@]1(Cl)CCc2[nH]nnc2C1	0.0
CC(=O)[C@]1(NC(=O)Nc2cnnc(C)c2)CCN[C@@H]2N[C@@]21Cl	3.0